Dissociation curves (computed, gas phase, molecules kept rigid in the shapes that they have in contact, zero with the same shapes far apart, ±0.004 eV)

**COC[C@@H](C)Cl and Clc1ccccc1, Cl···C**

| distance (Å) | energy (eV) |
| --- | --- |
| 3.22 | -0.115 |
| 3.42 | -0.195 |
| 3.62 | -0.214 |
| 3.82 | -0.202 |
| 4.02 | -0.179 |
| 4.32 | -0.139 |
| 4.62 | -0.105 |
| 5.12 | -0.064 |
| 5.62 | -0.040 |
| 6.62 | -0.017 |
| 7.62 | -0.008 |
| 9.62 | -0.002 |

**F and Cc1ccccc1, H···C**

| distance (Å) | energy (eV) |
| --- | --- |
| 1.90 | -0.108 |
| 2.10 | -0.193 |
| 2.30 | -0.212 |
| 2.50 | -0.202 |
| 2.70 | -0.179 |
| 3.00 | -0.142 |
| 3.30 | -0.111 |
| 3.80 | -0.073 |
| 4.30 | -0.050 |
| 5.30 | -0.024 |
| 6.30 | -0.013 |
| 8.30 | -0.005 |

**C[Si](C)(C)C[SiH3] and CC#N, Si···C**

| distance (Å) | energy (eV) |
| --- | --- |
| 3.25 | -0.100 |
| 3.45 | -0.157 |
| 3.65 | -0.170 |
| 3.85 | -0.161 |
| 4.05 | -0.145 |
| 4.35 | -0.117 |
| 4.65 | -0.092 |
| 5.15 | -0.060 |
| 5.65 | -0.041 |
| 6.65 | -0.020 |
| 7.65 | -0.011 |
| 9.65 | -0.004 |

**C[C@@H](S)CN and CC(C)=O, S···C**

| distance (Å) | energy (eV) |
| --- | --- |
| 3.28 | -0.206 |
| 3.48 | -0.299 |
| 3.68 | -0.322 |
| 3.88 | -0.308 |
| 4.08 | -0.278 |
| 4.38 | -0.224 |
| 4.68 | -0.175 |
| 5.18 | -0.115 |
| 5.68 | -0.076 |
| 6.68 | -0.036 |
| 7.68 | -0.020 |
| 9.68 | -0.008 |